## Deprotonation enthalpies, computed (isolated molecules, 298.15 K, ±0.5 kcal/mol)

### NCCC#CCC1CC1

ion formed,atom,deprotonation enthalpy (kcal/mol)
[NH-]CCC#CCC1CC1,N,392.2

### CSC(CO)CO

ion formed,atom,deprotonation enthalpy (kcal/mol)
CSC(C[O-])CO,O,355.8

### OCC=CCC1CC1

ion formed,atom,deprotonation enthalpy (kcal/mol)
[O-]CC=CCC1CC1,O,373.8

### CNCC(=O)O

ion formed,atom,deprotonation enthalpy (kcal/mol)
CNCC(=O)[O-],O,341.3
CN[CH-]C(=O)O,C,368.0

### N#CC[N+](=O)[O-]

ion formed,atom,deprotonation enthalpy (kcal/mol)
N#C[CH-][N+](=O)[O-],C,325.6

### OB(O)c1cnsn1

ion formed,atom,deprotonation enthalpy (kcal/mol)
[O-]B(O)c1cnsn1,O,341.9

### NC(=O)C1COC(S)C1

ion formed,atom,deprotonation enthalpy (kcal/mol)
NC(=O)C1COC([S-])C1,S,337.3
[NH-]C(=O)C1COC(S)C1,N,352.6
NC(=O)[C-]1COC(S)C1,C,364.0